Calculated positions (Å) and forces (eV/Å, ±0.009), distorted molecules. Atoms in the order of the SMILES, hydrogens last

N#C[C@](O)([SiH3])Cc1ccccc1:

Energy above the relaxed shape: 0.975 eV

atom  x (Å)   y (Å)   z (Å)   Fx (eV/Å)  Fy (eV/Å)  Fz (eV/Å)
N1    -0.216  0.199   -3.166  0.103      0.088      -0.206
C2    0.235   0.684   -2.217  -0.061     0.067      1.391
C3    0.775   1.220   -0.908  -0.694     1.149      -1.322
O4    -0.190  2.125   -0.273  1.677      -0.413     -1.000
Si5   2.251   2.298   -1.373  0.890      1.083      -1.055
C6    1.202   0.099   0.011   -0.682     2.252      2.277
C7    -0.004  -0.548  0.511   -2.026     -3.356     0.512
C8    -0.675  -0.228  1.731   0.232      -1.257     -2.744
C9    -1.813  -0.949  2.106   -0.128     0.700      1.277
C10   -2.307  -2.047  1.438   0.913      -0.731     -2.402
C11   -1.627  -2.443  0.226   1.871      4.662      2.904
C12   -0.484  -1.685  -0.229  -0.668     -1.134     0.693
H13   -0.905  1.590   0.046   -0.677     -0.535     0.268
H14   2.789   2.899   -0.126  -0.090     -0.152     -0.140
H15   3.352   1.438   -2.037  -0.915     0.515      0.490
H16   1.822   3.438   -2.340  0.311      -1.033     0.773
H17   1.888   -0.560  -0.408  1.083      -1.133     -0.972
H18   1.664   0.568   0.908   0.154      -0.045     -0.682
H19   -0.265  0.581   2.262   0.081      0.885      1.000
H20   -2.322  -0.624  3.006   0.048      -0.051     0.042
H21   -3.194  -2.622  1.741   0.536      0.534      0.068
H22   -2.000  -3.210  -0.287  -1.083     -3.027     -2.097
H23   0.113   -2.121  -1.086  -0.877     0.930      0.925

Bond to hydrogen, length, relaxed length, force on H away from its neighbour:
O4–H13 0.948 0.965 0.902
Si5–H14 1.485 1.473 -0.212
Si5–H15 1.547 1.475 -1.148
Si5–H16 1.555 1.469 -1.324
C6–H17 1.039 1.091 1.825
C6–H18 1.113 1.091 -0.505
C8–H19 1.051 1.082 1.218
C9–H20 1.084 1.082 -0.003
C10–H21 1.100 1.082 -0.693
C11–H22 0.995 1.080 3.819
C12–H23 1.132 1.081 -1.521

CO/C=C/C=C\C=C\c1ccc([N+](=O)[O-])cc1:

Energy above the relaxed shape: 10.778 eV

atom  x (Å)   y (Å)   z (Å)   Fx (eV/Å)  Fy (eV/Å)  Fz (eV/Å)
C1    0.101   0.756   4.925   -22.214    -9.924     2.678
O2    0.984   1.421   5.133   15.997     11.398     3.898
C3    1.818   1.652   4.155   1.125      0.530      -3.440
C4    1.554   1.297   2.897   -1.303     -1.445     -4.382
C5    2.360   1.604   1.605   3.362      4.289      17.618
C6    2.162   1.429   0.456   -2.228     -2.957     -14.746
C7    0.965   0.676   0.004   9.340      4.447      -12.788
C8    0.916   0.360   -1.521  4.755      4.900      8.537
C9    -0.042  -0.409  -1.958  -4.639     -3.647     -7.553
C10   -0.212  -0.530  -3.571  7.333      4.606      6.134
C11   -1.147  -1.235  -4.078  -0.403     -0.793     -6.345
C12   -2.104  -1.799  -3.341  -3.215     -0.172     4.842
N13   -3.201  -2.520  -3.995  9.716      6.730      -7.784
O14   -3.952  -3.103  -3.456  -8.455     -6.210     5.871
O15   -3.037  -2.397  -5.251  -1.587     -0.903     0.718
C16   -2.221  -1.551  -1.924  2.362      -2.100     -1.094
C17   -1.023  -1.098  -1.255  -2.176     1.024      -1.203
H18   -0.469  0.649   6.142   1.022      -0.317     -2.883
H19   -0.935  1.134   4.472   2.053      0.296      -0.127
H20   0.057   -0.239  4.648   1.365      -2.277     -1.022
H21   2.685   2.223   4.324   0.763      0.543      0.905
H22   0.650   0.743   2.524   0.556      0.470      1.533
H23   3.132   2.271   2.048   0.470      -0.532     -1.242
H24   2.971   1.714   -0.396  -2.204     -0.443     2.088
H25   0.369   0.263   0.529   -7.580     -4.874     7.060
H26   1.750   0.911   -2.014  -1.109     -0.882     -0.332
H27   0.722   0.053   -4.073  -2.720     -1.663     0.641
H28   -1.118  -1.284  -5.209  -0.503     -0.341     1.618
H29   -2.991  -2.111  -1.374  0.233      0.664      -0.235
H30   -1.057  -0.927  -0.212  -0.116     -0.417     1.036

Bond to hydrogen, length, relaxed length, force on H away from its neighbour:
C1–H18 1.348 1.085 -3.010
C1–H19 1.192 1.090 -1.642
C1–H20 1.034 1.091 2.407
C3–H21 1.052 1.081 1.069
C4–H22 1.124 1.080 -1.188
C5–H23 1.112 1.085 -0.487
C6–H24 1.209 1.084 -3.051
C7–H25 0.895 1.083 11.435
C8–H26 1.115 1.085 -1.119
C10–H27 1.210 1.080 -3.167
C11–H28 1.132 1.079 -1.614
C16–H29 1.100 1.079 -0.619
C17–H30 1.057 1.080 0.958

CC(C)C=C=COc1ccccc1:

Energy above the relaxed shape: 8.351 eV

atom  x (Å)   y (Å)   z (Å)   Fx (eV/Å)  Fy (eV/Å)  Fz (eV/Å)
C1    -0.878  2.380   0.397   -1.327     3.230      -3.183
C2    -1.917  1.410   -0.235  2.519      8.745      -5.718
C3    -1.511  1.165   -1.750  0.067      -7.433     2.109
C4    -1.884  0.407   0.559   -5.079     -12.239    1.688
C5    -1.310  -0.134  1.525   3.064      0.793      1.726
C6    -0.443  -0.329  2.431   2.519      -0.519     8.784
O7    0.924   -0.862  2.518   -2.633     0.333      0.031
C8    1.260   -1.209  1.286   1.252      2.614      -4.959
C9    2.050   -0.152  0.521   -5.191     -16.655    -8.026
C10   2.655   -0.535  -0.834  -2.654     0.439      2.501
C11   2.165   -1.747  -1.492  -1.262     2.378      2.158
C12   1.153   -2.528  -0.756  1.801      2.103      -0.470
C13   0.582   -2.244  0.564   7.101      6.306      -5.621
H14   0.096   1.955   0.288   0.600      -0.076     0.572
H15   -1.189  2.830   1.319   0.232      -0.671     0.993
H16   -0.936  3.329   -0.264  0.570      -1.334     0.654
H17   -2.859  1.897   -0.225  -1.089     0.460      -0.157
H18   -1.588  1.896   -2.442  0.019      2.782      -1.630
H19   -0.535  0.493   -1.844  -1.297     2.143      0.488
H20   -2.179  0.275   -2.156  0.539      1.852      0.783
H21   -2.574  -0.600  0.348   0.384      2.326      -0.746
H22   -0.569  -0.201  3.701   -0.533     -0.027     -3.917
H23   2.420   0.553   0.854   5.789      12.128     6.505
H24   3.308   0.316   -1.197  -0.667     -1.631     -0.222
H25   2.321   -1.862  -2.585  0.192      -0.508     1.102
H26   1.013   -3.409  -1.337  -1.140     -0.857     0.268
H27   0.295   -3.010  0.999   -3.778     -6.677     4.287

Bond to hydrogen, length, relaxed length, force on H away from its neighbour:
C1–H14 1.068 1.091 0.519
C1–H15 1.072 1.089 0.505
C1–H16 1.158 1.089 -1.495
C2–H17 1.060 1.095 1.177
C3–H18 1.010 1.089 3.130
C3–H19 1.189 1.092 -2.315
C3–H20 1.185 1.089 -1.964
C4–H21 1.239 1.087 -1.978
C6–H22 1.283 1.080 -3.829
C9–H23 0.863 1.080 14.899
C10–H24 1.132 1.081 -1.539
C11–H25 1.110 1.080 -1.005
C12–H26 1.065 1.080 0.713
C13–H27 0.926 1.081 8.704

C=C/C=C(/N)C(=O)CN:

Energy above the relaxed shape: 0.274 eV

atom  x (Å)   y (Å)   z (Å)   Fx (eV/Å)  Fy (eV/Å)  Fz (eV/Å)
C1    0.420   -3.181  0.583   -5.347     3.407      -2.182
C2    0.331   -1.823  0.304   0.793      -1.742     0.561
C3    -0.858  -1.152  -0.169  0.106      -0.435     0.109
C4    -1.092  0.154   -0.458  -0.010     0.033      -0.014
N5    -2.341  0.571   -0.897  0.057      -0.017     0.002
C6    -0.145  1.304   -0.327  0.010      0.038      0.007
O7    -0.482  2.380   -0.788  -0.011     -0.011     -0.002
C8    1.202   1.184   0.373   0.006      0.001      0.016
N9    1.870   2.446   0.608   -0.001     0.000      -0.029
H10   -0.534  -3.752  0.416   1.261      0.259      0.314
H11   1.244   -3.631  0.907   3.192      -1.674     1.232
H12   1.242   -1.267  0.458   -0.024     0.156      -0.036
H13   -1.701  -1.818  -0.329  -0.026     -0.010     -0.004
H14   -2.888  -0.120  -1.378  -0.007     -0.003     0.001
H15   -2.319  1.473   -1.347  0.003      -0.003     0.012
H16   1.843   0.552   -0.246  0.001      -0.002     0.002
H17   1.070   0.662   1.320   -0.002     0.004      -0.012
H18   1.885   2.979   -0.252  0.002      -0.014     0.012
H19   1.321   3.001   1.251   -0.004     0.010      0.011

Bond to hydrogen, length, relaxed length, force on H away from its neighbour:
C1–H10 1.124 1.081 -1.248
C1–H11 0.993 1.079 3.809
C2–H12 1.078 1.078 0.055
C3–H13 1.086 1.086 0.027
N5–H14 1.004 1.004 0.005
N5–H15 1.008 1.008 -0.008
C8–H16 1.092 1.092 0.001
C8–H17 1.089 1.089 -0.012
N9–H18 1.012 1.012 -0.018
N9–H19 1.011 1.011 0.015